Calculated isomers of C6H11NO3S (isolated molecules, 298.15 K, ±0.02 eV)

isomer: enthalpy above the lowest of these (eV)
- CSCC(=O)OCNC(C)=O: 0.000
- C[S@@](=O)[C@@H](CC=O)CC(N)=O: 0.944
- CS(=O)(=O)[C@@H]1CC[C@@H](N)C1=O: 0.958
- COC(=O)CC(=N)OCSC: 0.977
- C=CCS(=O)(=O)NCC(C)=O: 1.526
- O=S(=O)([C@@H]1CCCN1)[C@H]1CO1: 2.651